Conformers (calculated, gas phase, atoms numbered as in the SMILES, hydrogens last, ±0.1 kcal/mol)

C#CC[C@H](C=O)c1ccc(C(F)(F)F)cc1

conformer: shape | energy above the lowest (kcal/mol)
- 1: C2-C3-C4-C5 -175°; C3-C4-C5-O6 -5°; C3-C4-C7-C8 70°; C9-C10-C11-F12 -31° | 0.00
- 2: C2-C3-C4-C5 -69°; C3-C4-C5-O6 -18°; C3-C4-C7-C8 -113°; C9-C10-C11-F12 32° | 0.90
- 3: C2-C3-C4-C5 69°; C3-C4-C5-O6 13°; C3-C4-C7-C8 -96°; C9-C10-C11-F12 -89° | 1.38
- 4: C2-C3-C4-C5 177°; C3-C4-C5-O6 113°; C3-C4-C7-C8 -145°; C9-C10-C11-F12 -91° | 2.05
- 5: C2-C3-C4-C5 -65°; C3-C4-C5-O6 131°; C3-C4-C7-C8 -145°; C9-C10-C11-F12 -90° | 2.12

C#CC[C@H](C=O)c1ccc(OC)cc1

- 1: C2-C3-C4-C5 -173°; C3-C4-C5-O6 -5°; C3-C4-C7-C8 -111°; C9-C10-O11-C12 -1° | 0.00
- 2: C2-C3-C4-C5 -69°; C3-C4-C5-O6 -17°; C3-C4-C7-C8 -113°; C9-C10-O11-C12 0° | 0.72
- 3: C2-C3-C4-C5 69°; C3-C4-C5-O6 11°; C3-C4-C7-C8 -97°; C9-C10-O11-C12 -180° | 1.45
- 4: C2-C3-C4-C5 -63°; C3-C4-C5-O6 129°; C3-C4-C7-C8 -141°; C9-C10-O11-C12 -180° | 1.99
- 5: C2-C3-C4-C5 178°; C3-C4-C5-O6 115°; C3-C4-C7-C8 -143°; C9-C10-O11-C12 -1° | 2.09

C#CC[C@H](Cl)C=O

- 1: C2-C3-C4-Cl5 -67°; C3-C4-C6-O7 -10° | 0.00
- 2: C2-C3-C4-Cl5 -168°; C3-C4-C6-O7 4° | 0.32
- 3: C2-C3-C4-Cl5 -179°; C3-C4-C6-O7 -122° | 0.34
- 4: C2-C3-C4-Cl5 66°; C3-C4-C6-O7 -89° | 0.61
- 5: C2-C3-C4-Cl5 60°; C3-C4-C6-O7 -31° | 0.77

C#CCC[C@H](C=O)C(=C)C

- 1: C2-C3-C4-C5 60°; C3-C4-C5-C6 -177°; C4-C5-C6-O7 -7°; C4-C5-C8-C9 -126° | 0.00
- 2: C2-C3-C4-C5 -60°; C3-C4-C5-C6 -70°; C4-C5-C6-O7 -11°; C4-C5-C8-C9 -130° | 0.12
- 3: C2-C3-C4-C5 61°; C3-C4-C5-C6 -179°; C4-C5-C6-O7 -5°; C4-C5-C8-C9 72° | 0.76
- 4: C2-C3-C4-C5 -177°; C3-C4-C5-C6 -70°; C4-C5-C6-O7 -12°; C4-C5-C8-C9 -132° | 1.05
- 5: C2-C3-C4-C5 62°; C3-C4-C5-C6 -171°; C4-C5-C6-O7 -129°; C4-C5-C8-C9 -121° | 1.13